Tautomers, calculated (gas phase, 298.15 K, machine-learned potential, ±0.5 kcal/mol)

tautomer A: tautomer B; ΔH (A to B) (kcal/mol); ΔG (A to B) (kcal/mol); B at equilibrium (%)
OC=CC(CCO)C1CCC1: O=CCC(CCO)C1CCC1; -5.9; -6.6; >99
OC=CC(CCl)CC(F)F: O=CCC(CCl)CC(F)F; -9.1; -8.9; >99
OC=CC(CCl)COc1ccccc1: O=CCC(CCl)COc1ccccc1; -7.3; -8.1; >99